Acidities of CC=CNC(C)=O (computed, isolated molecules, 298.15 K, machine-learned potential, ±1.8 kJ/mol):

ion formed: atom, deprotonation enthalpy (kJ/mol)
- CC=C[N-]C(C)=O: N, 1476
- [CH2-]C(=O)NC=CC: C, 1546